**Calculated bonds broken and formed (gas phase, 298.15 K, bond dissociation enthalpies in kcal/mol, machine-learned potential, ±0.5 kcal/mol)**

NC1CCN(N)C(=O)C1 + hydrogen chloride (Cl) -> NCl + NC1CCNC(=O)C1: ΔH 9.6 kcal/mol
  broken: N-N in NC1CCN(N)C(=O)C1 75.2, Cl-H in hydrogen chloride (Cl) 103.0
  formed: N-Cl in NCl 61.3, N-H in NC1CCNC(=O)C1 107.3

O=C(O)C1C2C(CF)C12 + hydrogen ([H][H]) -> O=C(O)C1C2CC21 + fluoromethane (CF): ΔH -5.8 kcal/mol
  broken: C-C in O=C(O)C1C2C(CF)C12 92.8, H-H in hydrogen ([H][H]) 104.1
  formed: C-H in O=C(O)C1C2CC21 101.7, C-H in fluoromethane (CF) 101.0